**Electron affinities of radicals, calculated (gas phase, 298.15 K, ±0.5 kcal/mol)**

| radical | anion | electron affinity (kcal/mol) |
| --- | --- | --- |
| O=C[C]1CCC(=O)C(C2CC2)C1 | O=C[C-]1CCC(=O)C(C2CC2)C1 | 47.1 |
| O=CC1C[CH]C(=O)C(C2CC2)C1 | O=CC1C[CH-]C(=O)C(C2CC2)C1 | 44.5 |
| O=CC1CCC(=O)[C](C2CC2)C1 | O=CC1CCC(=O)[C-](C2CC2)C1 | 40.5 |
| O=C[C]1CCC(=O)C(C=O)C1 | O=C[C-]1CCC(=O)C(C=O)C1 | 54.0 |
| O=CC1C[CH]C(=O)C(C=O)C1 | O=CC1C[CH-]C(=O)C(C=O)C1 | 53.0 |
| O=C[C]1CC(C=O)CCC1=O | O=C[C-]1CC(C=O)CCC1=O | 67.9 |
| O=C[C]1CCC(=O)C(O)C1 | O=C[C-]1CCC(=O)C(O)C1 | 50.4 |
| O=CC1C[CH]C(=O)C(O)C1 | O=CC1C[CH-]C(=O)C(O)C1 | 52.5 |
| O=CC1CCC(=O)[C](O)C1 | O=CC1CCC(=O)[C-](O)C1 | 37.4 |
| [O]C1CC(C=O)CCC1=O | O=CC1CCC(=O)C([O-])C1 | 67.5 |
| O=C[C]1CCC(=O)C(c2ccccc2)C1 | O=C[C-]1CCC(=O)C(c2ccccc2)C1 | 48.2 |
| O=CC1C[CH]C(=O)C(c2ccccc2)C1 | O=CC1C[CH-]C(=O)C(c2ccccc2)C1 | 48.4 |
| O=CC1CCC(=O)[C](c2ccccc2)C1 | O=CC1CCC(=O)[C-](c2ccccc2)C1 | 52.0 |
| O=C[C]1CCC(=O)CC1 | O=C[C-]1CCC(=O)CC1 | 47.0 |
| O=CC1C[CH]C(=O)CC1 | O=CC1C[CH-]C(=O)CC1 | 44.0 |
| O=C[C]1CCCCC1=O | O=C[C-]1CCCCC1=O | 60.8 |
| O=CC1CCC[CH]C1=O | O=CC1CCC[CH-]C1=O | 46.9 |